# Conformers, computed (gas phase, atoms numbered as in the SMILES, hydrogens last, ±0.1 kcal/mol)

## O=C(Nc1cn[nH]c1)N[C@]12CCCC[C@H]1C[C@H]1CCCCCC[C@H]12

conformer	shape	ΔE (kcal/mol)
1	O1-C2-N3-C4 165°; C2-N3-C4-C5 -72°; O1-C2-N9-C10 -6°; C2-N9-C10-C11 180°; N9 on C10 axial; C24 on C10 equatorial; C16 on C15 axial	0.00
2	O1-C2-N3-C4 166°; C2-N3-C4-C5 -69°; O1-C2-N9-C10 -4°; C2-N9-C10-C11 -36°; N9 on C10 axial; C24 on C10 equatorial; C16 on C15 axial	1.16
3	O1-C2-N3-C4 180°; C2-N3-C4-C5 -84°; O1-C2-N9-C10 3°; C2-N9-C10-C11 -38°; N9 on C10 axial; C24 on C10 equatorial; C16 on C15 axial	1.40
4	O1-C2-N3-C4 -2°; C2-N3-C4-C5 180°; O1-C2-N9-C10 -4°; C2-N9-C10-C11 -38°; N9 on C10 axial; C24 on C10 equatorial; C16 on C15 axial	1.69
5	O1-C2-N3-C4 5°; C2-N3-C4-C5 178°; O1-C2-N9-C10 -130°; C2-N9-C10-C11 -59°; N9 on C10 axial; C24 on C10 equatorial; C16 on C15 axial	3.71

## CC(C)c1c[nH]c(C(C)C)n1

conformer	shape	ΔE (kcal/mol)
1	C1-C2-C4-C5 -121°; N6-C7-C8-C9 105°	0.00
2	C1-C2-C4-C5 -119°; N6-C7-C8-C9 118°	0.05
3	C1-C2-C4-C5 -3°; N6-C7-C8-C9 -79°	0.37
4	C1-C2-C4-C5 118°; N6-C7-C8-C9 -62°	0.49

## NCC/C=C\c1cccc(S)c1

conformer	shape	ΔE (kcal/mol)
1	H13-N1-C2-C3 -65°; N1-C2-C3-C4 64°; C2-C3-C4-C5 -115°; C4-C5-C6-C7 -140°; C9-C10-S11-H24 179°	0.00
2	H13-N1-C2-C3 -65°; N1-C2-C3-C4 63°; C2-C3-C4-C5 -114°; C4-C5-C6-C7 39°; C9-C10-S11-H24 -177°	0.80
3	H13-N1-C2-C3 -65°; N1-C2-C3-C4 64°; C2-C3-C4-C5 -115°; C4-C5-C6-C7 40°; C9-C10-S11-H24 -9°	0.80
4	H13-N1-C2-C3 55°; N1-C2-C3-C4 -66°; C2-C3-C4-C5 108°; C4-C5-C6-C7 -131°; C9-C10-S11-H24 -180°	1.70
5	H13-N1-C2-C3 61°; N1-C2-C3-C4 65°; C2-C3-C4-C5 -107°; C4-C5-C6-C7 131°; C9-C10-S11-H24 -3°	1.71

## Brc1cncc(Cc2ccccc2)c1

conformer	shape	ΔE (kcal/mol)
1	C5-C6-C7-C8 -135°; C6-C7-C8-C9 -111°	0.00
2	C5-C6-C7-C8 -48°; C6-C7-C8-C9 -57°	0.52
3	C5-C6-C7-C8 67°; C6-C7-C8-C9 -109°	0.52
4	C5-C6-C7-C8 -86°; C6-C7-C8-C9 -84°	0.59